## Geometry and vibrations (computed, gas phase, Å, at the energy minimum)

### CCc1cccc(CCOC)c1, C11H16O

Frequencies (harmonic, cm-1): 23, 26, 75, 85, 109, 135, 213, 228, 233, 281, 305, 312, 404, 419, 472, 525, 591, 641, 717, 746, 790, 804, 811, 906, 914, 921, 992, 996, 1008, 1019, 1050, 1080, 1082, 1093, 1124, 1170, 1181, 1184, 1191, 1229, 1231, 1269, 1276, 1310, 1327, 1341, 1346, 1362, 1411, 1422, 1479, 1481, 1495, 1500, 1500, 1504, 1514, 1514, 1527, 1530, 1637, 1657, 2971, 2993, 3007, 3036, 3044, 3047, 3056, 3084, 3108, 3116, 3117, 3141, 3150, 3167, 3174, 3196
Zero-point energy: 154.6 kcal/mol
Entropy at 298.15 K (vibrations below 60 cm^-1 counted as 60): 470.8 J/(mol K)
Rotational constants (GHz): 1.584, 0.429, 0.367

28
CCc1cccc(CCOC)c1 C11H16O
C -2.73 -1.00 -2.36
C -3.09 -0.19 -1.12
C -1.92 0.62 -0.63
C -1.67 1.89 -1.15
C -0.57 2.62 -0.72
C 0.29 2.09 0.24
C 0.06 0.83 0.77
C 1.01 0.23 1.77
C 2.07 -0.61 1.08
O 2.92 -1.16 2.05
C 3.94 -1.93 1.47
C -1.05 0.11 0.33
H -2.41 -0.35 -3.17
H -3.59 -1.58 -2.72
H -1.92 -1.69 -2.15
H -3.42 -0.86 -0.33
H -3.93 0.47 -1.35
H -2.34 2.31 -1.89
H -0.39 3.61 -1.12
H 1.14 2.67 0.58
H 0.47 -0.41 2.47
H 1.50 1.01 2.35
H 2.64 0.02 0.38
H 1.60 -1.40 0.49
H 3.53 -2.76 0.88
H 4.55 -2.33 2.27
H 4.57 -1.32 0.81
H -1.25 -0.87 0.75

### O=C(Nc1ccncn1)c1nccc2c1CCOC2, C13H12N4O2

Frequencies (harmonic, cm-1): 25, 43, 74, 77, 97, 129, 186, 206, 228, 238, 284, 344, 366, 379, 385, 439, 467, 477, 506, 544, 561, 605, 639, 659, 684, 718, 767, 795, 799, 808, 844, 856, 873, 889, 897, 951, 988, 988, 998, 1009, 1024, 1026, 1036, 1091, 1096, 1112, 1155, 1182, 1193, 1211, 1224, 1242, 1261, 1270, 1285, 1299, 1324, 1330, 1344, 1366, 1388, 1421, 1424, 1451, 1460, 1489, 1493, 1502, 1512, 1557, 1613, 1616, 1630, 1637, 1749, 2973, 2989, 3067, 3099, 3119, 3124, 3177, 3181, 3190, 3194, 3265, 3544
Zero-point energy: 152.6 kcal/mol
Entropy at 298.15 K (vibrations below 60 cm^-1 counted as 60): 512.6 J/(mol K)
Rotational constants (GHz): 1.077, 0.179, 0.154

31
O=C(Nc1ccncn1)c1nccc2c1CCOC2 C13H12N4O2
O 1.34 -0.79 0.62
C 0.62 0.19 0.55
N 0.74 1.30 1.35
C 1.67 1.53 2.35
C 2.66 0.63 2.74
C 3.48 1.05 3.77
N 3.37 2.24 4.37
C 2.39 3.01 3.90
N 1.53 2.73 2.93
C -0.50 0.31 -0.45
N -1.10 1.50 -0.47
C -2.08 1.70 -1.34
C -2.49 0.73 -2.24
C -1.87 -0.52 -2.21
C -0.86 -0.76 -1.28
C -0.22 -2.13 -1.24
C -1.05 -3.13 -2.01
O -1.39 -2.64 -3.29
C -2.32 -1.59 -3.17
H 0.09 2.05 1.15
H 2.77 -0.33 2.27
H 4.28 0.41 4.13
H 2.27 3.98 4.37
H -2.55 2.68 -1.33
H -3.28 0.94 -2.95
H -0.09 -2.45 -0.21
H 0.78 -2.07 -1.66
H -1.97 -3.37 -1.46
H -0.50 -4.06 -2.16
H -3.29 -1.98 -2.85
H -2.44 -1.16 -4.17

### CO[C@@H]1CC[C@@H]([S@@](C)=O)C1=O, C7H12O3S

Frequencies (harmonic, cm-1): 45, 68, 108, 111, 160, 182, 231, 238, 246, 294, 312, 353, 370, 418, 479, 590, 634, 656, 704, 798, 832, 852, 913, 934, 964, 967, 1011, 1043, 1080, 1117, 1135, 1142, 1171, 1191, 1206, 1218, 1251, 1267, 1315, 1333, 1340, 1352, 1373, 1462, 1472, 1481, 1482, 1500, 1505, 1521, 1779, 3017, 3043, 3045, 3060, 3078, 3088, 3099, 3127, 3134, 3151, 3152, 3163
Zero-point energy: 117.7 kcal/mol
Entropy at 298.15 K (vibrations below 60 cm^-1 counted as 60): 450.0 J/(mol K)
Rotational constants (GHz): 1.976, 0.643, 0.529

23
CO[C@@H]1CC[C@@H]([S@@](C)=O)C1=O C7H12O3S
C -1.68 2.74 0.49
O -1.09 1.68 1.23
C -1.31 0.41 0.64
C -0.80 -0.64 1.61
C 0.73 -0.59 1.43
C 0.92 -0.40 -0.07
S 0.99 -2.06 -0.88
C 1.65 -1.47 -2.44
O 2.07 -2.80 -0.20
C -0.35 0.30 -0.55
O -0.55 0.70 -1.67
H -2.75 2.59 0.38
H -1.24 2.83 -0.51
H -1.50 3.65 1.05
H -2.35 0.30 0.33
H -1.12 -0.43 2.63
H -1.18 -1.61 1.31
H 1.14 0.27 1.96
H 1.23 -1.49 1.79
H 1.83 0.13 -0.36
H 2.64 -1.06 -2.24
H 1.72 -2.33 -3.10
H 0.98 -0.72 -2.84